# Bonds broken and formed, computed (gas phase, 298.15 K, bond dissociation enthalpies in kJ/mol, ±3 kJ/mol)

CN(C)c1cccc(Cc2ccccc2)c1Cl + CCl -> C + CN(C)c1cccc(Cc2ccccc2Cl)c1Cl; broken H-C in CN(C)c1cccc(Cc2ccccc2)c1Cl 471.1, C-Cl in CCl 349.7; formed H-C in C 438.0, C-Cl in CN(C)c1cccc(Cc2ccccc2Cl)c1Cl 407.6; ΔH 820.8 - 845.6 = -24.8 kJ/mol